# Conformers (calculated, isolated molecules, atoms numbered as in the SMILES, hydrogens last, from a machine-learned potential, ±0.1 kcal/mol)

## CC(=O)N[C@H]1CCC[C@H]2[C@@H](S)SC[C@@]21C(F)(F)F

conformer: shape | relative energy (kcal/mol)
1: C1-C2-N4-C5 -180°; C2-N4-C5-C6 128°; C9-C10-S11-H32 73°; C13-C14-C15-F16 -78°; N4 on C5 equatorial; C10 on C9 equatorial; C13 on C14 equatorial; C15 on C14 axial | 0.00
2: C1-C2-N4-C5 -176°; C2-N4-C5-C6 125°; C9-C10-S11-H32 75°; C13-C14-C15-F16 -79°; N4 on C5 equatorial; C10 on C9 equatorial; C13 on C14 equatorial; C15 on C14 axial | 0.02
3: C1-C2-N4-C5 -178°; C2-N4-C5-C6 126°; C9-C10-S11-H32 -85°; C13-C14-C15-F16 41°; N4 on C5 equatorial; C10 on C9 equatorial; C13 on C14 equatorial; C15 on C14 axial | 0.21
4: C1-C2-N4-C5 178°; C2-N4-C5-C6 129°; C9-C10-S11-H32 -85°; C13-C14-C15-F16 163°; N4 on C5 equatorial; C10 on C9 equatorial; C13 on C14 equatorial; C15 on C14 axial | 0.26

## CC[C@H](c1ccns1)c1cccc2c1CCC2

1: C1-C2-C3-C4 -179°; C2-C3-C4-C5 24°; C2-C3-C9-C10 -116° | 0.00
2: C1-C2-C3-C4 -173°; C2-C3-C4-C5 -169°; C2-C3-C9-C10 -104° | 0.25
3: C1-C2-C3-C4 -172°; C2-C3-C4-C5 65°; C2-C3-C9-C10 30° | 0.47
4: C1-C2-C3-C4 -172°; C2-C3-C4-C5 -98°; C2-C3-C9-C10 26° | 0.47
5: C1-C2-C3-C4 -61°; C2-C3-C4-C5 100°; C2-C3-C9-C10 11° | 0.49

## CC(=O)O[C@H]1C[C@H](C(F)(F)F)CCC1=O

1: C1-C2-O4-C5 173°; C2-O4-C5-C6 167°; C6-C7-C8-F9 175° | 0.00
2: C1-C2-O4-C5 179°; C2-O4-C5-C6 83°; C6-C7-C8-F9 179° | 0.17
3: C1-C2-O4-C5 -177°; C2-O4-C5-C6 -179°; C6-C7-C8-F9 178° | 0.70
4: C1-C2-O4-C5 179°; C2-O4-C5-C6 86°; C6-C7-C8-F9 177° | 1.75
5: C1-C2-O4-C5 174°; C2-O4-C5-C6 164°; C6-C7-C8-F9 -58° | 2.09

## C[C@H](Oc1nnc2c(n1)NCC2)P(C)C

1: C1-C2-O3-C4 84°; C2-O3-C4-N5 -1°; C1-C2-P13-C14 74° | 0.00
2: C1-C2-O3-C4 83°; C2-O3-C4-N5 -2°; C1-C2-P13-C14 -173° | 1.21
3: C1-C2-O3-C4 83°; C2-O3-C4-N5 -2°; C1-C2-P13-C14 -73° | 1.24
4: C1-C2-O3-C4 159°; C2-O3-C4-N5 -6°; C1-C2-P13-C14 -81° | 2.19
5: C1-C2-O3-C4 83°; C2-O3-C4-N5 1°; C1-C2-P13-C14 -56° | 2.48

## CC/C=C\C(=O)OCOc1ccccc1

1: C1-C2-C3-C4 93°; C3-C4-C5-O6 -8°; C4-C5-O7-C8 176°; C5-O7-C8-O9 -83°; O7-C8-O9-C10 -74° | 0.00
2: C1-C2-C3-C4 -116°; C3-C4-C5-O6 7°; C4-C5-O7-C8 175°; C5-O7-C8-O9 -83°; O7-C8-O9-C10 -74° | 0.14
3: C1-C2-C3-C4 -101°; C3-C4-C5-O6 -150°; C4-C5-O7-C8 -174°; C5-O7-C8-O9 88°; O7-C8-O9-C10 72° | 0.50
4: C1-C2-C3-C4 -108°; C3-C4-C5-O6 4°; C4-C5-O7-C8 -179°; C5-O7-C8-O9 175°; O7-C8-O9-C10 -78° | 0.94

## O=C(O)[C@H](NCO)[N+](=O)[O-]

1: O1-C2-O3-H11 0°; O1-C2-C4-N5 66°; C2-C4-N5-C6 162°; C4-N5-C6-O7 47°; N5-C6-O7-H16 57° | 0.00
2: O1-C2-O3-H11 1°; O1-C2-C4-N5 56°; C2-C4-N5-C6 173°; C4-N5-C6-O7 -155°; N5-C6-O7-H16 53° | 1.81
3: O1-C2-O3-H11 2°; O1-C2-C4-N5 19°; C2-C4-N5-C6 -177°; C4-N5-C6-O7 -66°; N5-C6-O7-H16 151° | 2.98
4: O1-C2-O3-H11 -4°; O1-C2-C4-N5 94°; C2-C4-N5-C6 -46°; C4-N5-C6-O7 86°; N5-C6-O7-H16 54° | 3.08
5: O1-C2-O3-H11 -1°; O1-C2-C4-N5 82°; C2-C4-N5-C6 156°; C4-N5-C6-O7 54°; N5-C6-O7-H16 -162° | 3.11